Proton affinities (calculated, gas phase, 298.15 K, ±0.02 eV):

Cc1nnc(Cl)n1C:

{"ion_formed": "Cc1[nH+]nc(Cl)n1C", "atom": "N", "proton_affinity_ev": 9.746}
{"ion_formed": "Cc1n[nH+]c(Cl)n1C", "atom": "N", "proton_affinity_ev": 9.692}

CCOc1cn[nH]n1:

{"ion_formed": "CCOc1cn[nH][nH+]1", "atom": "N", "proton_affinity_ev": 8.888}
{"ion_formed": "CCOc1c[nH+][nH]n1", "atom": "N", "proton_affinity_ev": 8.804}
{"ion_formed": "CC[OH+]c1cn[nH]n1", "atom": "O", "proton_affinity_ev": 7.838}

CC1CCC(=O)O1:

{"ion_formed": "CC1CCC(=[OH+])O1", "atom": "O", "proton_affinity_ev": 8.818}
{"ion_formed": "CC1CCC(=O)[OH+]1", "atom": "O", "proton_affinity_ev": 8.003}

CC(C)NC(=S)NCN:

{"ion_formed": "CC(C)NC(=[SH+])NCN", "atom": "S", "proton_affinity_ev": 9.862}
{"ion_formed": "CC(C)NC(=S)NC[NH3+]", "atom": "N", "proton_affinity_ev": 9.811}

CCC(O)COOC:

{"ion_formed": "CCC([OH2+])COOC", "atom": "O", "proton_affinity_ev": 8.732}
{"ion_formed": "CCC(O)C[OH+]OC", "atom": "O", "proton_affinity_ev": 8.450}

CC(=O)c1ncsn1:

{"ion_formed": "CC(=O)c1nsc[nH+]1", "atom": "N", "proton_affinity_ev": 9.063}
{"ion_formed": "CC(=O)c1ncs[nH+]1", "atom": "N", "proton_affinity_ev": 8.779}
{"ion_formed": "CC(=[OH+])c1ncsn1", "atom": "O", "proton_affinity_ev": 8.740}

CN(C)CC(=O)Cl:

{"ion_formed": "C[NH+](C)CC(=O)Cl", "atom": "N", "proton_affinity_ev": 9.485}

C=CCC=NCC#N:

{"ion_formed": "C=CCC=[NH+]CC#N", "atom": "N", "proton_affinity_ev": 9.225}
{"ion_formed": "C=CCC=NCC#[NH+]", "atom": "N", "proton_affinity_ev": 8.236}

CO[SiH2]CCO:

{"ion_formed": "C[OH+][SiH2]CCO", "atom": "O", "proton_affinity_ev": 9.033}

O=C[N+](=O)[O-]:

{"ion_formed": "O=[N+]([O-])C=[OH+]", "atom": "O", "proton_affinity_ev": 6.493}